Conformers, computed (gas phase, atoms numbered as in the SMILES, hydrogens last, machine-learned potential, ±0.1 kcal/mol)

NN(CCO)[C@@H]1C[C@H](OCc2ncnnc2/C=N\O)O1

conformer: shape, energy above the lowest (kcal/mol)
- 1: H21-N1-N2-C3 155°; N1-N2-C3-C4 76°; N2-C3-C4-O5 -64°; C3-C4-O5-H27 179°; N1-N2-C6-C7 52°, 0.00
- 2: H21-N1-N2-C3 -38°; N1-N2-C3-C4 71°; N2-C3-C4-O5 -65°; C3-C4-O5-H27 164°; N1-N2-C6-C7 46°; hydrogen bond N1-H···O5 2.10 Å, 1.54
- 3: H21-N1-N2-C3 80°; N1-N2-C3-C4 -74°; N2-C3-C4-O5 177°; C3-C4-O5-H27 178°; N1-N2-C6-C7 42°; hydrogen bond N1-H···N12 2.28 Å, 1.54
- 4: H21-N1-N2-C3 168°; N1-N2-C3-C4 -77°; N2-C3-C4-O5 -59°; C3-C4-O5-H27 49°; N1-N2-C6-C7 164°; hydrogen bond O19-H···N15 1.75 Å, 2.15

C=CO[C@@H](/C=C\c1ccc(OC)cc1)C(C)(C)C

- 1: C1-C2-O3-C4 -3°; C2-O3-C4-C5 73°; O3-C4-C5-C6 -151°; C5-C6-C7-C8 39°; C9-C10-O11-C12 -180°, 0.00
- 2: C1-C2-O3-C4 -4°; C2-O3-C4-C5 73°; O3-C4-C5-C6 -151°; C5-C6-C7-C8 43°; C9-C10-O11-C12 -1°, 0.01
- 3: C1-C2-O3-C4 -176°; C2-O3-C4-C5 72°; O3-C4-C5-C6 -112°; C5-C6-C7-C8 -47°; C9-C10-O11-C12 -180°, 0.25
- 4: C1-C2-O3-C4 176°; C2-O3-C4-C5 67°; O3-C4-C5-C6 -138°; C5-C6-C7-C8 50°; C9-C10-O11-C12 180°, 0.88
- 5: C1-C2-O3-C4 -167°; C2-O3-C4-C5 76°; O3-C4-C5-C6 -127°; C5-C6-C7-C8 -99°; C9-C10-O11-C12 0°, 1.24